# Calculated bonds broken and formed (gas phase, 298.15 K, bond dissociation enthalpies in kcal/mol, ±0.4 kcal/mol)

CCNC(C)=O + O -> CC(=O)NC(C)O + [H][H]; broken C-H in CCNC(C)=O 93.0, O-H in O 118.6; formed C-O in CC(=O)NC(C)O 95.6, H-H in [H][H] 104.1; ΔH 211.6 - 199.7 = 11.9 kcal/mol